# Computed conformers (gas phase, atoms numbered as in the SMILES, hydrogens last, ±0.1 kcal/mol)

## CC/C(C[S@](C)=O)=N\C

conformer: shape | energy above the lowest (kcal/mol)
1: C1-C2-C3-C4 82°; C2-C3-C4-S5 82°; C3-C4-S5-C6 63° | 0.00
2: C1-C2-C3-C4 -108°; C2-C3-C4-S5 76°; C3-C4-S5-C6 54° | 0.18
3: C1-C2-C3-C4 23°; C2-C3-C4-S5 79°; C3-C4-S5-C6 65° | 0.30
4: C1-C2-C3-C4 -84°; C2-C3-C4-S5 -84°; C3-C4-S5-C6 -81° | 0.86
5: C1-C2-C3-C4 -84°; C2-C3-C4-S5 -82°; C3-C4-S5-C6 178° | 0.94

## O=CCC(=O)/C=C(/O)CO

1: O1-C2-C3-C4 -131°; C2-C3-C4-O5 -63°; C3-C4-C6-C7 -177°; C6-C7-O8-H15 -180°; C6-C7-C9-O10 177°; hydrogen bond O8-H···O10 1.85 Å | 0.00
2: O1-C2-C3-C4 -129°; C2-C3-C4-O5 -12°; C3-C4-C6-C7 178°; C6-C7-O8-H15 -180°; C6-C7-C9-O10 -177°; hydrogen bond O8-H···O10 1.84 Å | 0.31
3: O1-C2-C3-C4 134°; C2-C3-C4-O5 13°; C3-C4-C6-C7 179°; C6-C7-O8-H15 179°; C6-C7-C9-O10 -179°; hydrogen bond O8-H···O10 1.85 Å | 0.36
4: O1-C2-C3-C4 1°; C2-C3-C4-O5 -100°; C3-C4-C6-C7 -172°; C6-C7-O8-H15 -178°; C6-C7-C9-O10 172°; hydrogen bond O8-H···O10 1.88 Å | 0.98
5: O1-C2-C3-C4 -2°; C2-C3-C4-O5 -100°; C3-C4-C6-C7 -179°; C6-C7-O8-H15 -179°; C6-C7-C9-O10 -177°; hydrogen bond O8-H···O10 1.85 Å | 1.05

## O=CCC(=O)/C=C(\O)CO

1: O1-C2-C3-C4 -131°; C2-C3-C4-O5 -64°; C3-C4-C6-C7 -178°; C6-C7-O8-H15 0°; C6-C7-C9-O10 -5°; hydrogen bond O8-H···O5 1.65 Å | 0.00
2: O1-C2-C3-C4 -138°; C2-C3-C4-O5 -58°; C3-C4-C6-C7 -179°; C6-C7-O8-H15 0°; C6-C7-C9-O10 135°; hydrogen bond O8-H···O5 1.64 Å | 0.38
3: O1-C2-C3-C4 -136°; C2-C3-C4-O5 -15°; C3-C4-C6-C7 179°; C6-C7-O8-H15 0°; C6-C7-C9-O10 0°; hydrogen bond O8-H···O5 1.66 Å | 0.92
4: O1-C2-C3-C4 -4°; C2-C3-C4-O5 -110°; C3-C4-C6-C7 -179°; C6-C7-O8-H15 0°; C6-C7-C9-O10 134°; hydrogen bond O8-H···O5 1.66 Å | 1.22

## O=Cc1cc([N+](=O)[O-])[nH]n1

1: O1-C2-C3-C4 0°; C4-C5-N6-O7 180° | 0.00
2: O1-C2-C3-C4 180°; C4-C5-N6-O7 -180° | 3.51

## CC(C)[C@H]1CCC[C@H]2NCOC[C@]21NC(=O)c1ncsn1

1: C1-C2-C4-C5 -35°; C12-C13-N14-C15 -180°; C13-N14-C15-O16 -5°; N14-C15-C17-N18 173°; C2 on C4 equatorial; N9 on C8 equatorial; C12 on C13 axial; N14 on C13 equatorial; C7 on C8 axial; N14 on C13 axial; C4 on C13 equatorial | 0.00
2: C1-C2-C4-C5 57°; C12-C13-N14-C15 179°; C13-N14-C15-O16 -2°; N14-C15-C17-N18 -180°; C2 on C4 equatorial; N9 on C8 equatorial; C12 on C13 axial; N14 on C13 equatorial; C7 on C8 axial; N14 on C13 axial; C4 on C13 equatorial | 1.49
3: C1-C2-C4-C5 -39°; C12-C13-N14-C15 31°; C13-N14-C15-O16 9°; N14-C15-C17-N18 -175°; C2 on C4 equatorial; N9 on C8 equatorial; C12 on C13 axial; N14 on C13 equatorial; C7 on C8 axial; N14 on C13 axial; C4 on C13 equatorial; hydrogen bond N14-H···N21 2.17 Å | 3.83
4: C1-C2-C4-C5 158°; C12-C13-N14-C15 29°; C13-N14-C15-O16 12°; N14-C15-C17-N18 -174°; C2 on C4 equatorial; N9 on C8 equatorial; C12 on C13 axial; N14 on C13 equatorial; C7 on C8 axial; N14 on C13 axial; C4 on C13 equatorial; hydrogen bond N14-H···N21 2.18 Å | 7.28
5: C1-C2-C4-C5 -37°; C12-C13-N14-C15 -176°; C13-N14-C15-O16 -5°; N14-C15-C17-N18 -3° | 8.44